## Electron affinities of radicals, computed (isolated molecules, 298.15 K, ±0.5 kcal/mol)

radical,anion,electron affinity (kcal/mol)
CC(C)N(CCl)C([O])=O,CC(C)N(CCl)C(=O)[O-],89.1
CC(C)N(N)C([O])=O,CC(C)N(N)C(=O)[O-],80.9
CCN(C([O])=O)C(=O)O,CCN(C(=O)[O-])C(=O)O,109.1
CCN(C([O])=O)c1ccc(C)cc1,CCN(C(=O)[O-])c1ccc(C)cc1,82.7
CCN(C([O])=O)c1ccc(Cl)cc1,CCN(C(=O)[O-])c1ccc(Cl)cc1,88.5
CCN(C([O])=O)c1ccc(F)cc1,CCN(C(=O)[O-])c1ccc(F)cc1,86.2
CCN(CCO)C([O])=O,CCN(CCO)C(=O)[O-],86.8
CCN(CN)C([O])=O,CCN(CN)C(=O)[O-],80.0
CC[N]C(=O)O,CC[N-]C(=O)O,63.1
CCNC([O])=O,CCNC(=O)[O-],76.2
CN(C)N(C([O])=O)C(=O)O,CN(C)N(C(=O)[O-])C(=O)O,96.9